Conformers of OB(O)[C@H]1CC[C@H]2O[C@H](C#Cc3cncc4ccccc34)C[C@@H]2C1, calculated (gas phase, atoms numbered as in the SMILES, hydrogens last, from a machine-learned potential, ±0.1 kcal/mol):

conformer: shape | ΔE (kcal/mol)
- 1: H25-O1-B2-O3 1°; O1-B2-O3-H26 179°; O1-B2-C4-C5 -158°; B2 on C4 axial; O8 on C7 equatorial; C22 on C23 equatorial | 0.00
- 2: H25-O1-B2-O3 1°; O1-B2-O3-H26 179°; O1-B2-C4-C5 -162°; B2 on C4 axial; O8 on C7 equatorial; C22 on C23 equatorial | 0.00
- 3: H25-O1-B2-O3 179°; O1-B2-O3-H26 1°; O1-B2-C4-C5 25°; B2 on C4 axial; O8 on C7 equatorial; C22 on C23 equatorial | 0.02
- 4: H25-O1-B2-O3 -1°; O1-B2-O3-H26 -180°; O1-B2-C4-C5 24°; B2 on C4 axial; O8 on C7 equatorial; C22 on C23 equatorial | 0.40
- 5: H25-O1-B2-O3 -1°; O1-B2-O3-H26 1°; O1-B2-C4-C5 28°; B2 on C4 axial; O8 on C7 equatorial; C22 on C23 equatorial | 2.50